**Enthalpies of homolysis, calculated (isolated molecules, 298.15 K, some bonds left out, ±0.6 kcal/mol)**

NCCOC(=O)c1cccc(CN)c1

{"bond": "C-N", "radicals_formed": "[CH2]c1cccc(C(=O)OCCN)c1 + [NH2]", "enthalpy_of_homolysis_kcal_per_mol": 73.5}
{"bond": "C-H", "radicals_formed": "N[CH]c1cccc(C(=O)OCCN)c1 + [H]", "enthalpy_of_homolysis_kcal_per_mol": 80.1}
{"bond": "C-C", "radicals_formed": "[CH2]N + [CH2]OC(=O)c1cccc(CN)c1", "enthalpy_of_homolysis_kcal_per_mol": 82.5}
{"bond": "C-N", "radicals_formed": "[NH2] + [CH2]COC(=O)c1cccc(CN)c1", "enthalpy_of_homolysis_kcal_per_mol": 86.8}
{"bond": "C-H", "radicals_formed": "N[CH]COC(=O)c1cccc(CN)c1 + [H]", "enthalpy_of_homolysis_kcal_per_mol": 89.2}
{"bond": "C-O", "radicals_formed": "[CH2]CN + NCc1cccc(C([O])=O)c1", "enthalpy_of_homolysis_kcal_per_mol": 90.0}
{"bond": "C-C", "radicals_formed": "NCCOC(=O)c1c[c]ccc1 + [CH2]N", "enthalpy_of_homolysis_kcal_per_mol": 95.5}
{"bond": "C-H", "radicals_formed": "NC[CH]OC(=O)c1cccc(CN)c1 + [H]", "enthalpy_of_homolysis_kcal_per_mol": 97.9}
{"bond": "C-O", "radicals_formed": "NCC[O] + NCc1cccc([C]=O)c1", "enthalpy_of_homolysis_kcal_per_mol": 100.0}
{"bond": "N-H", "radicals_formed": "[NH]Cc1cccc(C(=O)OCCN)c1 + [H]", "enthalpy_of_homolysis_kcal_per_mol": 100.0}
{"bond": "N-H", "radicals_formed": "[NH]CCOC(=O)c1cccc(CN)c1 + [H]", "enthalpy_of_homolysis_kcal_per_mol": 100.8}
{"bond": "C-C", "radicals_formed": "NCCO[C]=O + NCc1c[c]ccc1", "enthalpy_of_homolysis_kcal_per_mol": 107.4}
{"bond": "C-H", "radicals_formed": "NCCOC(=O)c1c[c]cc(CN)c1 + [H]", "enthalpy_of_homolysis_kcal_per_mol": 112.5}
{"bond": "C-H", "radicals_formed": "NCCOC(=O)c1cc[c]c(CN)c1 + [H]", "enthalpy_of_homolysis_kcal_per_mol": 112.7}
{"bond": "C-H", "radicals_formed": "NCCOC(=O)c1[c]c(CN)ccc1 + [H]", "enthalpy_of_homolysis_kcal_per_mol": 113.2}
{"bond": "C-H", "radicals_formed": "NCCOC(=O)c1[c]ccc(CN)c1 + [H]", "enthalpy_of_homolysis_kcal_per_mol": 113.8}

CC(=O)Nc1nc2ccc(C(C)=O)cc2[nH]1

{"bond": "C-N", "radicals_formed": "C[C]=O + CC(=O)c1ccc2nc([NH])[nH]c2c1", "enthalpy_of_homolysis_kcal_per_mol": 84.3}
{"bond": "C-C", "radicals_formed": "CC(=O)Nc1nc2ccc([C]=O)cc2[nH]1 + [CH3]", "enthalpy_of_homolysis_kcal_per_mol": 84.6}
{"bond": "C-C", "radicals_formed": "[CH3] + CC(=O)c1ccc2nc(N[C]=O)[nH]c2c1", "enthalpy_of_homolysis_kcal_per_mol": 91.8}
{"bond": "C-H", "radicals_formed": "[CH2]C(=O)c1ccc2nc(NC(C)=O)[nH]c2c1 + [H]", "enthalpy_of_homolysis_kcal_per_mol": 96.8}
{"bond": "N-H", "radicals_formed": "CC(=O)NC1=Nc2ccc(C(C)=O)cc2[N]1 + [H]", "enthalpy_of_homolysis_kcal_per_mol": 96.9}
{"bond": "C-H", "radicals_formed": "[CH2]C(=O)Nc1nc2ccc(C(C)=O)cc2[nH]1 + [H]", "enthalpy_of_homolysis_kcal_per_mol": 97.8}
{"bond": "C-C", "radicals_formed": "CC(=O)Nc1nc2cc[c]cc2[nH]1 + C[C]=O", "enthalpy_of_homolysis_kcal_per_mol": 99.6}
{"bond": "C-H", "radicals_formed": "CC(=O)Nc1nc2c[c]c(C(C)=O)cc2[nH]1 + [H]", "enthalpy_of_homolysis_kcal_per_mol": 112.1}
{"bond": "C-H", "radicals_formed": "CC(=O)Nc1nc2ccc(C(C)=O)[c]c2[nH]1 + [H]", "enthalpy_of_homolysis_kcal_per_mol": 113.2}
{"bond": "C-H", "radicals_formed": "CC(=O)Nc1nc2[c]cc(C(C)=O)cc2[nH]1 + [H]", "enthalpy_of_homolysis_kcal_per_mol": 114.7}
{"bond": "C-N", "radicals_formed": "CC([NH])=O + CC(=O)c1ccc2n[c][nH]c2c1", "enthalpy_of_homolysis_kcal_per_mol": 121.7}

CC(=N)C(C)(C)C

{"bond": "C-C", "radicals_formed": "C[C](C)C(C)=N + [CH3]", "enthalpy_of_homolysis_kcal_per_mol": 76.3}
{"bond": "C-C", "radicals_formed": "C[C]=N + C[C](C)C", "enthalpy_of_homolysis_kcal_per_mol": 83.6}
{"bond": "C-C", "radicals_formed": "[CH3] + CC(C)(C)[C]=N", "enthalpy_of_homolysis_kcal_per_mol": 87.2}
{"bond": "N-H", "radicals_formed": "CC(=[N])C(C)(C)C + [H]", "enthalpy_of_homolysis_kcal_per_mol": 89.5}
{"bond": "C-H", "radicals_formed": "[CH2]C(=N)C(C)(C)C + [H]", "enthalpy_of_homolysis_kcal_per_mol": 93.2}
{"bond": "C-H", "radicals_formed": "[CH2]C(C)(C)C(C)=N + [H]", "enthalpy_of_homolysis_kcal_per_mol": 101.7}